Relaxed molecules: computed positions (Å); atoms in no particular order

atom  x (Å)   y (Å)   z (Å)
H1    -0.950  -2.684  2.277
H2    -0.407  2.261   -2.438
O3    -0.643  1.329   -2.468
H4    0.328   3.298   1.970
N5    -0.209  -1.743  -0.853
C6    -0.279  -0.718  1.720
C7    0.507   1.509   0.880
O8    1.850   1.213   -2.011
H9    0.240   -1.525  -2.727
P10   0.621   0.432   -2.114
C11   -0.645  -2.030  1.474
H12   1.236   1.913   0.188
H13   -0.275  -0.332  2.731
C14   -0.594  -2.506  0.170
H15   -0.861  -3.526  -0.065
H16   -0.752  1.914   2.535
C17   0.137   -0.470  -0.612
C18   0.003   2.276   1.850
C19   0.118   0.106   0.665
O20   0.575   -0.721  -3.172

SMILES: C=Cc1cccnc1P(=O)(O)O

atom  x (Å)   y (Å)   z (Å)
N1    4.558   0.374   0.072
H2    -1.297  1.929   -0.524
O3    0.715   0.709   0.615
C4    -0.598  0.026   -1.277
H5    2.146   -0.824  1.716
H6    3.108   -2.208  1.151
S7    1.461   -1.589  -0.431
C8    -1.698  0.957   -0.805
O9    -2.249  -0.713  0.837
C10   2.673   -1.253  0.868
H11   -0.990  -0.963  -1.514
C12   3.722   -0.340  0.427
O13   -3.321  1.254   0.878
H14   -3.742  0.817   1.628
C15   -2.424  0.386   0.380
C16   0.492   -0.108  -0.240
H17   -2.427  1.127   -1.597
H18   -0.129  0.420   -2.181

SMILES: N#CCSC(=O)CCC(=O)O